## Reaction enthalpies from bond strengths, computed (isolated molecules, 298.15 K, bond dissociation enthalpies in kcal/mol, ±0.5 kcal/mol)

COC(C)CCCN + chlorine (ClCl) → COC(C)C(Cl)CCN + hydrogen chloride (Cl); broken C-H in COC(C)CCCN 99.5, Cl-Cl in chlorine (ClCl) 57.8; formed C-Cl in COC(C)C(Cl)CCN 85.3, H-Cl in hydrogen chloride (Cl) 103.0; ΔH 157.3 - 188.3 = -31.0 kcal/mol